# Proton affinities, computed (isolated molecules, 298.15 K, machine-learned potential, ±0.5 kcal/mol)

## CSCNC(=O)CC#N

| ion formed | atom | proton affinity (kcal/mol) |
| --- | --- | --- |
| CSCNC(=[OH+])CC#N | O | 198.3 |
| C[SH+]CNC(=O)CC#N | S | 195.6 |
| CSCNC(=O)CC#[NH+] | N | 187.6 |

## CSCNC(=O)CC=O

| ion formed | atom | proton affinity (kcal/mol) |
| --- | --- | --- |
| CSCNC(=[OH+])CC=O | O | 212.9 |
| C[SH+]CNC(=O)CC=O | S | 206.1 |